# Computed conformers (isolated molecules, atoms numbered as in the SMILES, hydrogens last, from a machine-learned potential, ±0.4 kJ/mol)

## CC#C/C=C\C(=O)CO

conformer,shape,energy above the lowest (kJ/mol)
1,C4-C5-C6-O7 179°; C5-C6-C8-O9 -179°; C6-C8-O9-H17 -1°; hydrogen bond O9-H···O7 1.98 Å,0.00
2,C4-C5-C6-O7 180°; C5-C6-C8-O9 -180°; C6-C8-O9-H17 0°; hydrogen bond O9-H···O7 1.98 Å,0.20
3,C4-C5-C6-O7 -180°; C5-C6-C8-O9 180°; C6-C8-O9-H17 0°; hydrogen bond O9-H···O7 1.98 Å,0.32
4,C4-C5-C6-O7 1°; C5-C6-C8-O9 -180°; C6-C8-O9-H17 0°; hydrogen bond O9-H···O7 2.01 Å,6.48

## CC#C/C=C\C(=O)CP(C)C

conformer,shape,energy above the lowest (kJ/mol)
1,C4-C5-C6-O7 -170°; C5-C6-C8-P9 -98°; C6-C8-P9-C10 -72°,0.00
2,C4-C5-C6-O7 -170°; C5-C6-C8-P9 -98°; C6-C8-P9-C10 28°,0.00
3,C4-C5-C6-O7 177°; C5-C6-C8-P9 83°; C6-C8-P9-C10 180°,3.28
4,C4-C5-C6-O7 173°; C5-C6-C8-P9 -169°; C6-C8-P9-C10 -75°,9.60

## CC#C/C=C/C(=O)C[S@@](C)=O

conformer,shape,energy above the lowest (kJ/mol)
1,C4-C5-C6-O7 -169°; C5-C6-C8-S9 -83°; C6-C8-S9-C10 -41°,0.00
2,C4-C5-C6-O7 7°; C5-C6-C8-S9 -72°; C6-C8-S9-C10 -50°,2.29
3,C4-C5-C6-O7 170°; C5-C6-C8-S9 86°; C6-C8-S9-C10 169°,5.92
4,C4-C5-C6-O7 -1°; C5-C6-C8-S9 84°; C6-C8-S9-C10 76°,6.31
5,C4-C5-C6-O7 -6°; C5-C6-C8-S9 71°; C6-C8-S9-C10 177°,7.70

## CC#C/C=C\C(=O)C[S@@](C)=O

conformer,shape,energy above the lowest (kJ/mol)
1,C4-C5-C6-O7 169°; C5-C6-C8-S9 86°; C6-C8-S9-C10 81°,0.00
2,C4-C5-C6-O7 -177°; C5-C6-C8-S9 171°; C6-C8-S9-C10 72°,10.82
3,C4-C5-C6-O7 -179°; C5-C6-C8-S9 174°; C6-C8-S9-C10 71°,11.01
4,C4-C5-C6-O7 11°; C5-C6-C8-S9 -73°; C6-C8-S9-C10 -52°,13.83

## CC#C/C=C/C(=O)Cc1ccc(C(F)(F)F)cc1

conformer,shape,energy above the lowest (kJ/mol)
1,C4-C5-C6-O7 -3°; C5-C6-C8-C9 67°; C6-C8-C9-C10 63°; C11-C12-C13-F14 89°,0.00
2,C4-C5-C6-O7 -4°; C5-C6-C8-C9 66°; C6-C8-C9-C10 62°; C11-C12-C13-F14 148°,0.05
3,C4-C5-C6-O7 2°; C5-C6-C8-C9 -60°; C6-C8-C9-C10 117°; C11-C12-C13-F14 90°,0.17
4,C4-C5-C6-O7 1°; C5-C6-C8-C9 71°; C6-C8-C9-C10 67°; C11-C12-C13-F14 -146°,0.18
5,C4-C5-C6-O7 -3°; C5-C6-C8-C9 72°; C6-C8-C9-C10 -113°; C11-C12-C13-F14 -60°,0.26

## CC#C/C=C\C(=O)Cc1ccc(F)cc1

conformer,shape,energy above the lowest (kJ/mol)
1,C4-C5-C6-O7 -170°; C5-C6-C8-C9 79°; C6-C8-C9-C10 47°,0.00
2,C4-C5-C6-O7 -179°; C5-C6-C8-C9 77°; C6-C8-C9-C10 26°,0.12
3,C4-C5-C6-O7 -163°; C5-C6-C8-C9 83°; C6-C8-C9-C10 70°,0.23
4,C4-C5-C6-O7 -180°; C5-C6-C8-C9 180°; C6-C8-C9-C10 90°,1.56
5,C4-C5-C6-O7 180°; C5-C6-C8-C9 -180°; C6-C8-C9-C10 90°,1.79